Computed bond dissociation enthalpies (gas phase, 298.15 K, machine-learned potential, ±0.5 kcal/mol)

CC(=O)NC1=NNCC1

bond: radicals formed, bond dissociation enthalpy (kcal/mol)
C-N: acetyl radical (C[C]=O) + [NH]C1=NNCC1, 73.4
C-H: CC(=O)NC1=NNC[CH]1 + hydrogen atom ([H]), 81.8
N-H: CC(=O)NC1=N[N]CC1 + hydrogen atom ([H]), 82.5
N-H: CC(=O)[N]C1=NNCC1 + hydrogen atom ([H]), 87.2
C-C: methyl radical ([CH3]) + O=[C]NC1=NNCC1, 88.5
C-H: CC(=O)NC1=NN[CH]C1 + hydrogen atom ([H]), 90.1
C-H: [CH2]C(=O)NC1=NNCC1 + hydrogen atom ([H]), 97.9
C-N: CC([NH])=O + [C]1=NNCC1, 113.0

CC(=O)OC1=NNCC1

C-O: acetyl radical (C[C]=O) + [O]C1=NNCC1, 59.2
C-H: CC(=O)OC1=NNC[CH]1 + hydrogen atom ([H]), 82.9
N-H: CC(=O)OC1=N[N]CC1 + hydrogen atom ([H]), 86.0
C-H: CC(=O)OC1=NN[CH]C1 + hydrogen atom ([H]), 90.9
C-C: methyl radical ([CH3]) + O=[C]OC1=NNCC1, 94.4
C-H: [CH2]C(=O)OC1=NNCC1 + hydrogen atom ([H]), 98.5
C-O: CC([O])=O + [C]1=NNCC1, 101.2

CC(C)(C)C1=NNCC1

C-C: methyl radical ([CH3]) + C[C](C)C1=NNCC1, 71.2
C-H: CC(C)(C)C1=NNC[CH]1 + hydrogen atom ([H]), 81.8
N-H: CC(C)(C)C1=N[N]CC1 + hydrogen atom ([H]), 86.3
C-H: CC(C)(C)C1=NN[CH]C1 + hydrogen atom ([H]), 90.1
C-C: tert-butyl radical (C[C](C)C) + [C]1=NNCC1, 101.6
C-H: [CH2]C(C)(C)C1=NNCC1 + hydrogen atom ([H]), 103.0

COC(=O)C1=NNCC1

C-H: COC(=O)C1=NNC[CH]1 + hydrogen atom ([H]), 82.8
N-H: COC(=O)C1=N[N]CC1 + hydrogen atom ([H]), 87.4
C-O: methyl radical ([CH3]) + [O]C(=O)C1=NNCC1, 88.0
C-H: COC(=O)C1=NN[CH]C1 + hydrogen atom ([H]), 88.1
C-O: methoxy radical (C[O]) + O=[C]C1=NNCC1, 99.0
C-H: [CH2]OC(=O)C1=NNCC1 + hydrogen atom ([H]), 99.0
C-C: CO[C]=O + [C]1=NNCC1, 106.1

COCC1=NNCC1

C-O: methoxy radical (C[O]) + [CH2]C1=NNCC1, 68.3
C-H: CO[CH]C1=NNCC1 + hydrogen atom ([H]), 80.8
C-H: COCC1=NNC[CH]1 + hydrogen atom ([H]), 82.6
C-O: methyl radical ([CH3]) + [O]CC1=NNCC1, 84.1
N-H: COCC1=N[N]CC1 + hydrogen atom ([H]), 86.8
C-H: COCC1=NN[CH]C1 + hydrogen atom ([H]), 89.9
C-H: [CH2]OCC1=NNCC1 + hydrogen atom ([H]), 96.2
C-C: [CH2]OC + [C]1=NNCC1, 100.8

CP(C)C1=NNCC1

C-P: methyl radical ([CH3]) + C[P]C1=NNCC1, 68.8
C-H: CP(C)C1=NNC[CH]1 + hydrogen atom ([H]), 82.3
N-H: CP(C)C1=N[N]CC1 + hydrogen atom ([H]), 85.2
C-P: C[P]C + [C]1=NNCC1, 86.9
C-H: CP(C)C1=NN[CH]C1 + hydrogen atom ([H]), 90.0
C-H: [CH2]P(C)C1=NNCC1 + hydrogen atom ([H]), 98.0